Calculated enthalpies of isomers (isolated molecules, 298.15 K)

C8H13NO4 (±1 kJ/mol):

isomer	relative enthalpy (kJ/mol)
CC(=O)N[C@H]1C[C@@H](OC(C)=O)CO1	0
CC(=O)N[C@H]1C[C@H](OC(C)=O)CO1	2

C7H13NOS (±1.9 kJ/mol):

isomer	relative enthalpy (kJ/mol)
CS[C@H]1CC[C@@H](C(N)=O)C1	0
CCN1CC[C@H](S)CC1=O	17
CS[C@H]1C[C@H](N)CCC1=O	53
C=CCCC(=O)N(C)CS	107
C=C(C)CC(=S)OCCN	156
C=C[C@H](OC/C=C\N)SC	220

C9H13N (±1.9 kJ/mol):

isomer	relative enthalpy (kJ/mol)
C=C(C)/C=C/C=N/C1CC1	0
C=C(C)/N=C/C=C/C1CC1	11
CC#C/N=C/C=C/C(C)C	40
C(=C\C1CC1)/C=N/C1CC1	57

C9H8N2O3 (±3 kJ/mol):

isomer	relative enthalpy (kJ/mol)
O=[N+]([O-])c1ccc2c(CO)c[nH]c2c1	0
COc1ccc2c([N+](=O)[O-])c[nH]c2c1	34
COc1c[nH]c2cc([N+](=O)[O-])ccc12	45

C12H14 (±0.9 kJ/mol):

isomer	relative enthalpy (kJ/mol)
C=C(C)[C@@H]1C=C[C@H](C#CC)C=C1	0
C=C(C)[C@@H]1C=C[C@@H](C#CC)C=C1	1

C14H16Br2N2O5S (±1.4 kJ/mol):

isomer	relative enthalpy (kJ/mol)
C#C[C@H](CO)COc1c(Br)c(/C=N/O)c(Br)c(CC)c1S(N)(=O)=O	0
C#C[C@H](CO)COc1c(Br)c(/C=N\O)c(Br)c(CC)c1S(N)(=O)=O	6

C5H7BO6 (±2 kJ/mol):

isomer	relative enthalpy (kJ/mol)
O=C(/C=C(\O)C(=O)O)CB(O)O	0
O=C(O)COC(=O)/C=C\B(O)O	19

C8H15NO2 (±2 kJ/mol):

isomer	relative enthalpy (kJ/mol)
CC(=O)CCCCCC(N)=O	0
CC(=O)NCC[C@H](C)C(C)=O	12
CN[C@H]1CCC[C@@H]1C(=O)OC	81
COC(=O)C/C=N/CC(C)C	103
CC[C@H](N)C(=O)OCC1CC1	134
C1CN[C@H]2CCOCO[C@@H]2C1	138
CCCC(=O)C(=O)CN(C)C	159
CON1C[C@H](C(C)C)CC1=O	210